Bond lengths and angles, calculated (gas phase, atoms numbered as in the SMILES, hydrogens last)

O=[N+]([O-])[C@H](c1cc([C@H](O)C2CCC2)[nH]n1)[C@](O)(Br)[C@H](O)NO:

bond,length (Å)
O1=N2,1.221
N2-O3,1.217
N2-C4,1.503
C4-C5,1.500
C5:C6,1.405
C6:C7,1.381
C7-C8,1.501
C8-O9,1.423
C8-C10,1.516
C10-C11,1.546
C11-C12,1.546
C12-C13,1.545
C7:N14,1.348
N14:N15,1.341
C4-C16,1.542
C16-O17,1.378
C16-Br18,1.977
C16-C19,1.533
C19-O20,1.415
C19-N21,1.440
N21-O22,1.439
N15:C5,1.331
C13-C10,1.543
C4-H23,1.088
C6-H24,1.075
C8-H25,1.092
O9-H26,0.962
C10-H27,1.092
C11-H28,1.087
C11-H29,1.093
C12-H30,1.088
C12-H31,1.087
C13-H32,1.089
C13-H33,1.087
N14-H34,1.004
O17-H35,0.975
C19-H36,1.087
O20-H37,0.962
N21-H38,1.015
O22-H39,0.959

angle,value (degrees)
O1-N2-O3,125.4
O1-N2-C4,114.9
O3-N2-C4,119.7
N2-C4-C5,108.3
N2-C4-C16,115.6
C5-C4-C16,112.3
C4-C5-C6,130.2
C4-C5-N15,118.1
C6-C5-N15,111.7
C5-C6-C7,104.5
C6-C7-C8,133.0
C6-C7-N14,106.3
C8-C7-N14,120.7
C7-C8-O9,109.6

O=[N+]([O-])[C@H](c1cc([C@H](O)C2CCC2)[nH]n1)[C@](O)(Br)[C@@H](O)NO:

bond,length (Å)
O1=N2,1.219
N2-O3,1.219
N2-C4,1.509
C4-C5,1.493
C5:C6,1.409
C6:C7,1.378
C7-C8,1.493
C8-O9,1.428
C8-C10,1.521
C10-C11,1.545
C11-C12,1.545
C12-C13,1.545
C7:N14,1.351
N14:N15,1.339
C4-C16,1.531
C16-O17,1.363
C16-Br18,2.009
C16-C19,1.548
C19-O20,1.383
C19-N21,1.462
N21-O22,1.430
N15:C5,1.332
C13-C10,1.545
C4-H23,1.085
C6-H24,1.074
C8-H25,1.095
O9-H26,0.959
C10-H27,1.095
C11-H28,1.087
C11-H29,1.089
C12-H30,1.089
C12-H31,1.086
C13-H32,1.087
C13-H33,1.090
N14-H34,1.004
O17-H35,0.971
C19-H36,1.093
O20-H37,0.965
N21-H38,1.012
O22-H39,0.962

angle,value (degrees)
O1-N2-O3,125.8
O1-N2-C4,116.7
O3-N2-C4,117.5
N2-C4-C5,109.1
N2-C4-C16,111.5
C5-C4-C16,112.6
C4-C5-C6,129.9
C4-C5-N15,118.1
C6-C5-N15,112.0
C5-C6-C7,104.3
C6-C7-C8,132.8
C6-C7-N14,106.3
C8-C7-N14,120.9
C7-C8-O9,105.6

O=[N+]([O-])[C@H](c1cc([C@@H](O)C2CCC2)[nH]n1)[C@](O)(Br)[C@H](O)NO:

bond,length (Å)
O1=N2,1.233
N2-O3,1.210
N2-C4,1.508
C4-C5,1.494
C5:C6,1.407
C6:C7,1.379
C7-C8,1.493
C8-O9,1.426
C8-C10,1.521
C10-C11,1.545
C11-C12,1.545
C12-C13,1.545
C7:N14,1.348
N14:N15,1.340
C4-C16,1.539
C16-O17,1.360
C16-Br18,2.018
C16-C19,1.538
C19-O20,1.394
C19-N21,1.457
N21-O22,1.432
N15:C5,1.334
C13-C10,1.545
C4-H23,1.082
C6-H24,1.075
C8-H25,1.095
O9-H26,0.959
C10-H27,1.095
C11-H28,1.087
C11-H29,1.089
C12-H30,1.086
C12-H31,1.088
C13-H32,1.090
C13-H33,1.087
N14-H34,1.005
O17-H35,0.971
C19-H36,1.090
O20-H37,0.965
N21-H38,1.012
O22-H39,0.965

angle,value (degrees)
O1-N2-O3,124.8
O1-N2-C4,117.7
O3-N2-C4,117.5
N2-C4-C5,108.8
N2-C4-C16,110.8
C5-C4-C16,112.4
C4-C5-C6,129.8
C4-C5-N15,118.3
C6-C5-N15,111.8
C5-C6-C7,104.4
C6-C7-C8,132.8
C6-C7-N14,106.2
C8-C7-N14,120.8
C7-C8-O9,105.4

O=[N+]([O-])[C@H](c1ccoc1)[C@H]1CS[C@H]2NCNC[C@H]12:

bond,length (Å)
O1=N2,1.220
N2-O3,1.221
N2-C4,1.513
C4-C5,1.494
C5:C6,1.434
C6:C7,1.354
C7:O8,1.358
O8:C9,1.355
C4-C10,1.526
C10-C11,1.538
C11-S12,1.826
S12-C13,1.817
C13-N14,1.446
N14-C15,1.453
C15-N16,1.461
N16-C17,1.464
C17-C18,1.524
C9:C5,1.359
C18-C10,1.522
C18-C13,1.526
C4-H19,1.088
C6-H20,1.076
C7-H21,1.074
C9-H22,1.074
C10-H23,1.093
C11-H24,1.091
C11-H25,1.087
C13-H26,1.095
N14-H27,1.015
C15-H28,1.099
C15-H29,1.088
N16-H30,1.011
C17-H31,1.100
C17-H32,1.089
C18-H33,1.096

angle,value (degrees)
O1-N2-O3,125.4
O1-N2-C4,117.4
O3-N2-C4,117.2
N2-C4-C5,108.4
N2-C4-C10,109.5
C5-C4-C10,113.6
C4-C5-C6,126.4
C4-C5-C9,127.6
C6-C5-C9,106.0
C5-C6-C7,106.0
C6-C7-O8,110.6
C7-O8-C9,107.0
O8-C9-C5,110.5
C4-C10-C11,109.2